**Calculated enthalpies of isomers (isolated molecules, 298.15 K, machine-learned potential, ±1.2 kJ/mol)**

C17H22N4O2S

| isomer | enthalpy above the lowest of these (kJ/mol) |
| --- | --- |
| c1ccc(OC[C@]23CCC[C@H](OCc4cn[nH]n4)[C@H]2SCN3)cc1 | 0 |
| c1ccc(OC[C@]23CCC[C@@H](OCc4cn[nH]n4)[C@H]2SCN3)cc1 | 13 |
| c1ccc(OC[C@]23CCC[C@H](OCc4cn[nH]n4)[C@@H]2SCN3)cc1 | 20 |
| c1ccc(OC[C@]23CCC[C@@H](OCc4cn[nH]n4)[C@@H]2SCN3)cc1 | 20 |

C11H14O2

| isomer | enthalpy above the lowest of these (kJ/mol) |
| --- | --- |
| OCC/C=C(\O)Cc1ccccc1 | 0 |
| OCC/C=C(/O)Cc1ccccc1 | 11 |

C13H12ClF3O

| isomer | enthalpy above the lowest of these (kJ/mol) |
| --- | --- |
| C=C[C@H](O/C=C\CCl)c1ccc(C(F)(F)F)cc1 | 0 |
| C=C[C@H](O/C=C/CCl)c1ccc(C(F)(F)F)cc1 | 0 |